Deprotonation enthalpies of O=C1OC([N+](=O)[O-])CC1CO (calculated, isolated molecules, 298.15 K, ±0.02 eV)

ion formed	atom	deprotonation enthalpy (eV)
O=C1OC([N+](=O)[O-])C[C-]1CO	C	15.074
O=C1O[C-]([N+](=O)[O-])CC1CO	C	15.082
O=C1OC([N+](=O)[O-])CC1C[O-]	O	15.350